**Calculated reaction energies (gas phase, 298.15 K, from a machine-learned potential, ±0.6 kcal/mol)**

reaction,type,reaction enthalpy (kcal/mol),Gibbs energy of reaction (kcal/mol)
CC1CCCC1Cl + ClCl → CC1CCC(Cl)C1Cl + Cl,chlorination of a saturated carbon,-30.1,-29.3
CC1CCCC1Cl → CC1=CCCC1 + Cl,loss of hydrogen chloride,12.6,1.6
CC1CCCC1Cl + O → CC1CCCC1O + Cl,exchange of chlorine for hydroxyl,6.1,6.3
CC1CCCC1Cl → CC1C=CCC1 + Cl,loss of hydrogen chloride,14.8,4.0
CC1CCCC1Cl + ClCl → ClCC1CCCC1Cl + Cl,chlorination of a saturated carbon,-29.0,-28.5
CC1CCCC1N + ClCl → CC1CC(Cl)CC1N + Cl,chlorination of a saturated carbon,-31.4,-30.2
CC1CCCC1N + ClCl → CC1CCC(Cl)C1N + Cl,chlorination of a saturated carbon,-32.6,-32.0
CC1CCCC1N(C)C + ClCl → CC1CC(Cl)CC1N(C)C + Cl,chlorination of a saturated carbon,-31.8,-31.0
CC1CCCC1N(C)C + ClCl → CC1C(Cl)CCC1N(C)C + Cl,chlorination of a saturated carbon,-31.3,-31.1
CC1CCCC1O → CC1CCCC1=O + [H][H],loss of hydrogen from the alcohol,11.3,2.7
CC1CCCC1O → CC1=CCCC1 + O,loss of water,6.5,-4.7
CC1CCCC1O + ClCl → CC1CC(Cl)CC1O + Cl,chlorination of a saturated carbon,-31.9,-30.8
CC1CCCC1O + ClCl → CC1C(O)CCC1Cl + Cl,chlorination of a saturated carbon,-31.9,-31.3
CC1CCCC1O → CC1C=CCC1 + O,loss of water,8.7,-2.2
CC1CCCC1[N+](=O)[O-] + 3 [H][H] → CC1CCCC1N + 2 O,reduction of the nitro group with hydrogen,-101.5,-98.6
CC1CCCC1[N+](=O)[O-] + ClCl → CC1CC(Cl)CC1[N+](=O)[O-] + Cl,chlorination of a saturated carbon,-30.2,-29.7
CC1CCCC1[N+](=O)[O-] + ClCl → CC1CCCC1(Cl)[N+](=O)[O-] + Cl,chlorination of a saturated carbon,-26.2,-25.4
CCC1CCCC1C + C → CC + CC1CCCC1C,exchange of groups with methane,2.5,2.0
CCC1CCCC1C + ClCl → CCC1CCC(Cl)C1C + Cl,chlorination of a saturated carbon,-32.3,-31.6
CCC1CCCC1C + ClCl → CCC1CC(Cl)CC1C + Cl,chlorination of a saturated carbon,-31.8,-30.7